Calculated electron affinities of radicals (gas phase, 298.15 K, ±1.9 kJ/mol):

| radical | anion | electron affinity (kJ/mol) |
| --- | --- | --- |
| O=[N+]([O-])C1=N[N]CC1 | O=[N+]([O-])C1=N[N-]CC1 | 273 |